Reaction enthalpies from bond strengths, calculated (isolated molecules, 298.15 K, bond dissociation enthalpies in kcal/mol, ±0.7 kcal/mol)

O=C(Cc1ccc(C(F)(F)F)cc1)N=CB(O)O + S -> FC(F)(F)c1ccc(CS)cc1 + O=CN=CB(O)O: ΔH 12.5 kcal/mol
  broken: C-C in O=C(Cc1ccc(C(F)(F)F)cc1)N=CB(O)O 53.8, S-H in S 90.9
  formed: C-S in FC(F)(F)c1ccc(CS)cc1 62.1, C-H in O=CN=CB(O)O 70.1